## Computed geometry and vibrations (isolated molecules, Å, at the energy minimum)

### N[C@H]1C[C@@H]1/C=C\CF, C6H10FN

18
N[C@H]1C[C@@H]1/C=C\CF C6H10FN
N -0.3860 2.0941 -2.0393
C -0.4150 0.7842 -1.4487
C 0.8758 0.2689 -0.8900
C -0.2290 0.7072 0.0391
C -1.0228 -0.2815 0.8126
C -0.5413 -1.2635 1.5806
C 0.9016 -1.5142 1.8451
F 1.2559 -2.7787 1.3695
H -1.3057 2.5139 -2.0306
H -0.0846 2.0449 -3.0031
H -1.0763 0.0335 -1.8722
H 1.0705 -0.7899 -0.9718
H 1.7323 0.9191 -0.9827
H -0.0855 1.6745 0.5036
H -2.1012 -0.1818 0.7409
H -1.2344 -1.9331 2.0751
H 1.1056 -1.5133 2.9157
H 1.5400 -0.7842 1.3562

Harmonic vibrations (cm^-1): 20, 70, 162, 199, 240, 302, 326, 393, 440, 555, 636, 735, 812, 850, 880, 922, 942, 984, 1007, 1036, 1058, 1084, 1108, 1123, 1139, 1184, 1243, 1253, 1275, 1283, 1335, 1388, 1432, 1457, 1505, 1523, 1663, 1707, 3067, 3099, 3135, 3140, 3147, 3156, 3174, 3244, 3507, 3591
Zero-point energy: 96.5 kcal/mol
Entropy at 298.15 K (vibrations below 60 cm^-1 counted as 60): 381.9 J/(mol K)
Rotational constants (GHz): 5.023, 0.965, 0.869

### CC1(c2ccc(F)cc2)OCCO1, C10H11FO2

24
CC1(c2ccc(F)cc2)OCCO1 C10H11FO2
C -1.0314 2.2725 0.1558
C -0.2174 1.1527 -0.4399
C -0.2272 -0.1004 0.4274
C 0.6459 -0.2016 1.5091
C 0.6362 -1.3249 2.3268
C -0.2591 -2.3401 2.0405
F -0.2679 -3.4339 2.8212
C -1.1404 -2.2712 0.9783
C -1.1196 -1.1374 0.1720
O -0.7009 0.8672 -1.7359
C 0.3995 0.3272 -2.4619
C 1.6357 0.7464 -1.6450
O 1.1071 1.6003 -0.6390
H -2.0651 1.9533 0.2677
H -0.6357 2.5314 1.1356
H -0.9820 3.1369 -0.5015
H 1.3464 0.5992 1.7011
H 1.3068 -1.4229 3.1674
H -1.8200 -3.0893 0.7918
H -1.7937 -1.0584 -0.6692
H 0.3176 -0.7588 -2.5313
H 0.3808 0.7577 -3.4597
H 2.3622 1.3147 -2.2181
H 2.1218 -0.1206 -1.1932

Harmonic vibrations (cm^-1): 31, 70, 87, 162, 184, 228, 239, 316, 320, 396, 402, 424, 496, 521, 579, 637, 641, 737, 741, 758, 835, 837, 852, 857, 899, 917, 967, 970, 988, 1034, 1076, 1081, 1106, 1108, 1147, 1173, 1180, 1239, 1256, 1262, 1264, 1289, 1317, 1322, 1377, 1384, 1415, 1436, 1488, 1492, 1523, 1538, 1548, 1643, 1657, 3040, 3051, 3058, 3114, 3136, 3145, 3154, 3195, 3199, 3215, 3216
Zero-point energy: 121.5 kcal/mol
Entropy at 298.15 K (vibrations below 60 cm^-1 counted as 60): 436.4 J/(mol K)
Rotational constants (GHz): 1.759, 0.489, 0.479

### NCCC#CCCc1ccccc1, C12H15N

28
NCCC#CCCc1ccccc1 C12H15N
N -0.4579 -2.1863 -1.5955
C 0.9549 -2.5130 -1.6915
C 1.8528 -1.4096 -2.2691
C 1.8168 -0.1991 -1.4501
C 1.7442 0.7775 -0.7437
C 1.6535 1.9404 0.1381
C 1.0846 1.5821 1.5215
C -0.3309 1.0838 1.4419
C -1.3896 1.9861 1.3307
C -2.6986 1.5367 1.2039
C -2.9679 0.1717 1.1846
C -1.9221 -0.7373 1.2971
C -0.6135 -0.2811 1.4259
H -0.8352 -1.9937 -2.5148
H -0.5813 -1.3417 -1.0490
H 1.3132 -2.7681 -0.6935
H 1.0606 -3.4061 -2.3078
H 1.5258 -1.1722 -3.2840
H 2.8797 -1.7743 -2.3404
H 2.6438 2.3825 0.2567
H 1.0174 2.6967 -0.3258
H 1.7203 0.8239 1.9792
H 1.1274 2.4726 2.1504
H -1.1855 3.0498 1.3456
H -3.5071 2.2496 1.1226
H -3.9847 -0.1801 1.0841
H -2.1199 -1.7995 1.2742
H 0.1993 -0.9915 1.5087

Harmonic vibrations (cm^-1): 22, 27, 64, 84, 103, 138, 189, 230, 280, 324, 349, 363, 382, 413, 459, 502, 548, 588, 629, 689, 712, 763, 776, 852, 859, 867, 903, 919, 950, 961, 987, 1005, 1018, 1019, 1033, 1050, 1102, 1120, 1156, 1172, 1176, 1190, 1199, 1233, 1245, 1258, 1330, 1350, 1355, 1369, 1377, 1390, 1400, 1479, 1483, 1488, 1495, 1498, 1534, 1632, 1654, 1669, 2310, 3031, 3040, 3046, 3047, 3074, 3082, 3096, 3101, 3164, 3172, 3186, 3197, 3208, 3486, 3571
Zero-point energy: 151.9 kcal/mol
Entropy at 298.15 K (vibrations below 60 cm^-1 counted as 60): 474.6 J/(mol K)
Rotational constants (GHz): 1.069, 0.578, 0.416